Computed bond lengths and angles (gas phase, atoms numbered as in the SMILES, hydrogens last)

**N#Cc1ccc([SiH2]CC(=O)O)cc1**

bond	length (Å)
N1#C2	1.158
C2-C3	1.435
C3:C4	1.396
C4:C5	1.387
C5:C6	1.402
C6-Si7	1.864
Si7-C8	1.889
C8-C9	1.492
C9=O10	1.206
C9-O11	1.348
C6:C12	1.400
C12:C13	1.388
C13:C3	1.395

angle	value (degrees)
N1-C2-C3	180.0
C2-C3-C4	119.8
C2-C3-C13	119.8
C4-C3-C13	120.4
C3-C4-C5	119.5
C4-C5-C6	121.1
C5-C6-Si7	120.3
C5-C6-C12	118.4
Si7-C6-C12	121.3
C6-Si7-C8	109.8
Si7-C8-C9	109.4
C8-C9-O10	125.2
C8-C9-O11	112.4
O10-C9-O11	122.4

**CN[C@@H]1[C@@H](C)CC[C@H]1NC(=O)c1ncccn1**

bond	length (Å)
C1-N2	1.455
N2-C3	1.456
C3-C4	1.545
C4-C5	1.521
C4-C6	1.531
C6-C7	1.524
C7-C8	1.527
C8-N9	1.451
N9-C10	1.346
C10=O11	1.219
C10-C12	1.516
C12:N13	1.330
N13:C14	1.333
C14:C15	1.388
C15:C16	1.386
C16:N17	1.333
C8-C3	1.551
N17:C12	1.337

angle	value (degrees)
C1-N2-C3	113.3
N2-C3-C4	113.1
N2-C3-C8	108.7
C4-C3-C8	106.2
C3-C4-C5	114.6
C3-C4-C6	104.3
C5-C4-C6	112.6
C4-C6-C7	103.3
C6-C7-C8	103.6
C7-C8-N9	110.5
C7-C8-C3	105.3
N9-C8-C3	111.7
C8-N9-C10	119.8
N9-C10-O11	123.6